Reaction enthalpies from bond strengths (calculated, gas phase, 298.15 K, bond dissociation enthalpies in kJ/mol, from a machine-learned potential, ±2 kJ/mol):

CC(O)C(O)C(F)(F)F + O -> CC(O)O + OCC(F)(F)F
Broken: C-C in CC(O)C(O)C(F)(F)F 357.5, O-H in O 496.4
Formed: C-O in CC(O)O 418.7, C-H in OCC(F)(F)F 404.4
ΔH = 853.9 - 823.1 = 30.8 kJ/mol

CC(O)C(O)C=O + S -> CC(O)S + O=CCO
Broken: C-C in CC(O)C(O)C=O 288.6, S-H in S 380.5
Formed: C-S in CC(O)S 304.1, C-H in O=CCO 332.6
ΔH = 669.1 - 636.7 = 32.4 kJ/mol

CC(O)C(O)CC#N + CCl -> CC#N + CC(O)C(O)CCl
Broken: C-C in CC(O)C(O)CC#N 510.5, C-Cl in CCl 349.7
Formed: C-C in CC#N 511.7, C-Cl in CC(O)C(O)CCl 360.2
ΔH = 860.2 - 871.9 = -11.7 kJ/mol